Enthalpies of isomers, calculated (isolated molecules, 298.15 K, from a machine-learned potential, ±1 kJ/mol):

C15H16O2:

isomer                                 relative enthalpy (kJ/mol)
COC(=O)[C@H]1C=C[C@@H](Cc2ccccc2)C=C1  0.0
COC(=O)[C@H]1C=C[C@H](Cc2ccccc2)C=C1   2.4

C4H11BN2O4S:

isomer                           relative enthalpy (kJ/mol)
C[S@@](=O)[C@@H](N)C(=O)NCB(O)O  21.0
C[S@@](=O)[C@H](N)C(=O)NCB(O)O   0.0